# Enthalpies of isomers, computed (gas phase, 298.15 K)

## C7H7NO3 (±0.2 kcal/mol)

isomer: enthalpy above the lowest of these (kcal/mol)
COC(=O)/C=C/C(=O)CC#N: 0.0
COC(=O)/C=C\C(=O)CC#N: 1.2

## C11H16 (±0.2 kcal/mol)

C[C@@H]1C=C[C@@H](C2CCC2)C=C1: 0.0
C[C@@H]1C=C[C@H](C2CCC2)C=C1: 0.0

## C6H8S (±0.3 kcal/mol)

Cc1cscc1C: 0.0
Cc1ccc(C)s1: 0.6
CCc1cccs1 (2-ethylthiophene): 3.2
SC1C=CCC=C1: 20.3
CC#C/C(C)=C\S: 43.8
C=C[C@]12CC[C@H]1S2: 44.8
C#C/C(C)=C/SC: 51.2
C#CC/C(C)=C\S: 52.3
C#CC/C=C/CS: 55.2
C=CCC#CCS: 55.7
SC=C=CC1CC1: 60.9
C=CC1=C[C@H]1SC: 70.0

## C8H10O2S (±0.5 kcal/mol)

CC(=O)O[C@H](C)c1cccs1: 0.0
CC(=O)OCCc1cccs1: 2.5
COC(=O)CCc1cccs1: 4.7
CCOc1ccc(S)cc1O: 12.8
C=CC(O)(O)Cc1cccs1: 19.1
O=CC[C@H](CO)c1cccs1: 20.2
CC#CC=C=CCS(C)(=O)=O: 85.3
CC#CCC=C=CS(C)(=O)=O: 90.7

## C14H30N2Si (±0.3 kcal/mol)

C[Si](C)(C)[C@H]1CCC[C@@H]2CNCCC[C@H]2CN1: 0.0
C[Si](C)(C)[C@H]1CCC[C@H]2CNCCC[C@H]2CN1: 0.0
C[Si](C)(C)[C@H]1CCC[C@H]2CNCCC[C@@H]2CN1: 0.6
C[Si](C)(C)[C@H]1CCC[C@@H]2CNCCC[C@@H]2CN1: 0.8

## C12H20FNO2S2 (±0.3 kcal/mol)

CCO[C@]1(F)CSC[C@@H]2[C@@H](NC(C)=O)SCC[C@H]21: 0.0
CCO[C@]1(F)CSC[C@H]2[C@@H]1CCS[C@H]2NC(C)=O: 1.8
CCO[C@]1(F)CSC[C@H]2[C@H](NC(C)=O)SCC[C@H]21: 2.8
CCO[C@]1(F)CSC[C@H]2[C@@H](NC(C)=O)SCC[C@@H]21: 4.0

## C21H28N2S (±0.3 kcal/mol)

CC(C)[C@H]1CC[C@@H]2[C@@H]1CCCN2CSc1ccnc2ccccc12: 0.0
CC(C)[C@H]1CC[C@H]2[C@H]1CCCN2CSc1ccnc2ccccc12: 1.1
CC(C)[C@H]1CC[C@@H]2[C@H]1CCCN2CSc1ccnc2ccccc12: 1.6
CC(C)[C@H]1CC[C@H]2[C@@H]1CCCN2CSc1ccnc2ccccc12: 2.4

## C8H12N3O3P (±0.2 kcal/mol)

CP(C)[C@H]1CCc2onnc2[C@@H]1[N+](=O)[O-]: 0.0
CP(C)[C@H]1CCc2onnc2[C@H]1[N+](=O)[O-]: 0.6